**Reaction energies, computed (isolated molecules, 298.15 K, ±0.7 kcal/mol)**

reaction: type, heat of reaction (kcal/mol), Gibbs energy of reaction (kcal/mol), log10 K
- CS(=O)(=O)CC(=O)CN[N+](=O)[O-] + C → CCN[N+](=O)[O-] + CS(=O)(=O)CC=O: exchange of groups with methane, 9.8, 6.8, -4.9